Computed bond dissociation enthalpy by substituent (gas phase, 298.15 K, ±0.5 kcal/mol):

| substituent | molecule | product | bond dissociation enthalpy (kcal/mol) |
| --- | --- | --- | --- |
| 2-thienyl | CC#CCC(CO)c1cccs1 | CC#CC[C](CO)c1cccs1 + [H] | 86.4 |
| 4-fluorophenyl | CC#CCC(CO)c1ccc(F)cc1 | CC#CC[C](CO)c1ccc(F)cc1 + [H] | 89.8 |
| methylthio | CC#CCC(CO)SC | CC#CC[C](CO)SC + [H] | 94.6 |
| hydroxy | CC#CCC(O)CO | CC#CC[C](O)CO + [H] | 95.7 |
| silyl | CC#CCC([SiH3])CO | CC#CC[C]([SiH3])CO + [H] | 96.9 |
| chloro | CC#CCC(Cl)CO | CC#CC[C](Cl)CO + [H] | 98.8 |
| cyanomethyl | CC#CCC(CO)CC#N | CC#CC[C](CO)CC#N + [H] | 99.9 |
| H | CC#CCCCO | CC#CC[CH]CO + [H] | 100.6 |